Enthalpies of isomers (computed, gas phase, 298.15 K)

**C6H9ClO (±0.18 kcal/mol)**

{"isomer": "O/C(=C\\CCl)C1CC1", "delta_h_relative_to_the_lowest_isomer_listed_kcal_per_mol": 0.0}
{"isomer": "O/C(=C/CCl)C1CC1", "delta_h_relative_to_the_lowest_isomer_listed_kcal_per_mol": 1.3}

**C8H4N4O3 (±0.7 kcal/mol)**

{"isomer": "N#Cc1cccc(Oc2nonc2O)n1", "delta_h_relative_to_the_lowest_isomer_listed_kcal_per_mol": 0.0}
{"isomer": "C#Cc1cocc1OC(=O)n1cnnn1", "delta_h_relative_to_the_lowest_isomer_listed_kcal_per_mol": 22.5}
{"isomer": "O=C(c1cnc2ncccc2n1)[N+](=O)[O-]", "delta_h_relative_to_the_lowest_isomer_listed_kcal_per_mol": 3.0}

**C4H6BrNO (±0.17 kcal/mol)**

{"isomer": "C=C/C(CBr)=N/O", "delta_h_relative_to_the_lowest_isomer_listed_kcal_per_mol": 0.0}
{"isomer": "C=C/C(CBr)=N\\O", "delta_h_relative_to_the_lowest_isomer_listed_kcal_per_mol": 0.1}

**C8H17NO2 (±0.2 kcal/mol)**

{"isomer": "CN(C)C[C@H](O)[C@H](O)C1CC1", "delta_h_relative_to_the_lowest_isomer_listed_kcal_per_mol": 1.0}
{"isomer": "CN(C)C[C@H](O)[C@@H](O)C1CC1", "delta_h_relative_to_the_lowest_isomer_listed_kcal_per_mol": 0.0}

**C6H11ClOS (±0.19 kcal/mol)**

{"isomer": "C=C[C@H](Cl)CC[S@@](C)=O", "delta_h_relative_to_the_lowest_isomer_listed_kcal_per_mol": 0.3}
{"isomer": "C=C[C@H](Cl)CC[S@](C)=O", "delta_h_relative_to_the_lowest_isomer_listed_kcal_per_mol": 0.0}

**C18H22N4O (±0.3 kcal/mol)**

{"isomer": "C(=N/[C@H]1C[C@H]2CCCCCC[C@@H]2O1)/c1ncc2ccncc2n1", "delta_h_relative_to_the_lowest_isomer_listed_kcal_per_mol": 0.2}
{"isomer": "C(=N/[C@H]1C[C@H]2CCCCCC[C@H]2O1)/c1ncc2ccncc2n1", "delta_h_relative_to_the_lowest_isomer_listed_kcal_per_mol": 0.6}
{"isomer": "C(=N/[C@H]1C[C@@H]2CCCCCC[C@@H]2O1)/c1ncc2ccncc2n1", "delta_h_relative_to_the_lowest_isomer_listed_kcal_per_mol": 0.5}
{"isomer": "C(=N/[C@H]1C[C@@H]2CCCCCC[C@H]2O1)/c1ncc2ccncc2n1", "delta_h_relative_to_the_lowest_isomer_listed_kcal_per_mol": 0.0}

**C6H12BNO3 (±0.2 kcal/mol)**

{"isomer": "C=CO[C@H](/C=C/B(O)O)CN", "delta_h_relative_to_the_lowest_isomer_listed_kcal_per_mol": 2.5}
{"isomer": "C=CO[C@H](/C=C\\B(O)O)CN", "delta_h_relative_to_the_lowest_isomer_listed_kcal_per_mol": 0.0}

**C17H19N (±0.3 kcal/mol)**

{"isomer": "CN(C)C/C=C/c1cccc(-c2ccccc2)c1", "delta_h_relative_to_the_lowest_isomer_listed_kcal_per_mol": 0.0}
{"isomer": "CN(C)C/C=C\\c1cccc(-c2ccccc2)c1", "delta_h_relative_to_the_lowest_isomer_listed_kcal_per_mol": 1.5}